Computed reaction thermochemistry (isolated molecules, 298.15 K, ±0.02 eV)

{"reaction": "NC1COCO1 + ClCl -> NC1OCOC1Cl + Cl", "reaction_enthalpy_ev": -1.421, "delta_g_ev": -1.401, "log10_k": 23.7}
{"reaction": "NC1COCO1 + ClCl -> NC1COC(Cl)O1 + Cl", "reaction_enthalpy_ev": -1.630, "delta_g_ev": -1.590, "log10_k": 26.9}